Heats of reaction (calculated, isolated molecules, 298.15 K, ±0.04 eV)

reaction: type | ΔH (eV) | ΔG (eV)
- CC(C)c1cccc(CCS(C)(=O)=O)c1 + C (methane) -> CCS(C)(=O)=O + Cc1cccc(C(C)C)c1: exchange of groups with methane | 0.190 | 0.015
- CC(C)c1cccc(CCS(C)(=O)=O)c1 + ClCl (chlorine) -> CC(C)c1ccc(Cl)c(CCS(C)(=O)=O)c1 + Cl (hydrogen chloride): chlorination of the aromatic ring | -1.320 | -1.287
- CC(C)c1cccc(CC[N+](=O)[O-])c1 + O[N+](=O)[O-] (nitric acid) -> CC(C)c1cc(CC[N+](=O)[O-])ccc1[N+](=O)[O-] + O (water): nitration of the aromatic ring with nitric acid | -1.182 | -1.106
- CC(C)c1cccc(CC[N+](=O)[O-])c1 + C (methane) -> CC[N+](=O)[O-] + Cc1cccc(C(C)C)c1: exchange of groups with methane | 0.151 | -0.002
- CCCCc1cccc(-c2ccccc2)c1 + O[N+](=O)[O-] (nitric acid) -> CCCCc1cccc(-c2ccc([N+](=O)[O-])cc2)c1 + O (water): nitration of the aromatic ring with nitric acid | -1.340 | -1.274
- CCCCc1cccc(-c2ccccc2)c1 + C (methane) -> CC (ethane) + CCCc1cccc(-c2ccccc2)c1: exchange of groups with methane | 0.120 | 0.079
- CCCCc1cccc(C#N)c1 + ClCl (chlorine) -> CC(Cl)CCc1cccc(C#N)c1 + Cl (hydrogen chloride): chlorination of a saturated carbon | -1.423 | -1.357
- CCCCc1cccc(C#N)c1 + O[N+](=O)[O-] (nitric acid) -> CCCCc1ccc([N+](=O)[O-])c(C#N)c1 + O (water): nitration of the aromatic ring with nitric acid | -1.045 | -0.974
- CCCCc1cccc(C(=O)O)c1 + C (methane) -> CCC (propane) + CCc1cccc(C(=O)O)c1: exchange of groups with methane | 0.131 | 0.046
- CCCCc1cccc(C(=O)O)c1 + O[N+](=O)[O-] (nitric acid) -> CCCCc1ccc([N+](=O)[O-])c(C(=O)O)c1 + O (water): nitration of the aromatic ring with nitric acid | -1.006 | -0.946
- CCCCc1cccc(C(=O)OC)c1 + ClCl (chlorine) -> CCCCc1ccc(Cl)c(C(=O)OC)c1 + Cl (hydrogen chloride): chlorination of the aromatic ring | -1.047 | -1.013
- CCCCc1cccc(C(=O)OC)c1 + ClCl (chlorine) -> CCC(Cl)Cc1cccc(C(=O)OC)c1 + Cl (hydrogen chloride): chlorination of a saturated carbon | -1.382 | -1.332